# Isomers of C4H8O2S, calculated (isolated molecules, 298.15 K, ±0.17 kcal/mol)

isomer,enthalpy above the lowest of these (kcal/mol)
OC[C@@H](O)/C=C/S,0.0
OC[C@@H](O)/C=C\S,0.2